Isomers (computed, isolated molecules, 298.15 K):

C11H20NO3P (±0.3 kcal/mol):

isomer: enthalpy above the lowest of these (kcal/mol)
CP(C)[C@@H]1C[C@@H]2CCCOO[C@]2(C(N)=O)C1: 0.0
CP(C)[C@@H]1C[C@H]2CCCOO[C@]2(C(N)=O)C1: 5.2
CP(C)[C@@H]1C[C@H]2CCCOO[C@@]2(C(N)=O)C1: 0.7
CP(C)[C@@H]1C[C@@H]2CCCOO[C@@]2(C(N)=O)C1: 6.5

C6H9NO4 (±0.2 kcal/mol):

NC[C@@H](O)/C=C\C(=O)C(=O)O: 0.0
NC[C@@H](O)/C=C/C(=O)C(=O)O: 0.6

C16H24Br2FN3O (±0.3 kcal/mol):

C=C[C@@]12[C@@H](CCCN[C@@]1(C)C(N)=O)[C@@](F)(/C=C\CN)CC2(Br)Br: 5.1
C=C[C@@]12[C@@H](CCCN[C@]1(C)C(N)=O)[C@@](F)(/C=C/CN)CC2(Br)Br: 0.0
C=C[C@@]12[C@@H](CCCN[C@@]1(C)C(N)=O)[C@](F)(/C=C/CN)CC2(Br)Br: 0.4
C=C[C@@]12[C@@H](CCCN[C@@]1(C)C(N)=O)[C@@](F)(/C=C/CN)CC2(Br)Br: 2.4

C13H27NO4SSi (±0.3 kcal/mol):

C[Si](C)(CN)[C@@]1(S(C)(=O)=O)CC[C@H](C=O)C[C@@H]1CCO: 0.0
C[Si](C)(CN)[C@@]1(S(C)(=O)=O)CC[C@H](C=O)C[C@H]1CCO: 5.0
C[Si](C)(CN)[C@@]1(S(C)(=O)=O)CC[C@@H](C=O)C[C@H]1CCO: 1.8
C[Si](C)(CN)[C@@]1(S(C)(=O)=O)CC[C@@H](C=O)C[C@@H]1CCO: 3.9

C8H14OSi (±0.2 kcal/mol):

C=CC/C=C\O[C@@H]([SiH3])C=C: 0.0
C=CC/C=C/O[C@@H]([SiH3])C=C: 0.0

C5H9NO (±0.17 kcal/mol):

COC/C=C/C=N: 0.0
COC/C=C\C=N: 2.5

C7H15N3O3S2 (±0.2 kcal/mol):

C[C@@H]1N[C@@H](S(N)(=O)=O)S[C@@H]2COCN[C@H]12: 0.0
C[C@@H]1N[C@H](S(N)(=O)=O)S[C@H]2COCN[C@@H]12: 3.9
C[C@@H]1N[C@@H](S(N)(=O)=O)S[C@H]2COCN[C@H]12: 5.0
C[C@@H]1N[C@H](S(N)(=O)=O)S[C@@H]2COCN[C@H]12: 4.5

C4H8BF3O2 (±0.5 kcal/mol):

OCCBCOC(F)(F)F: 38.5
OCCCBOC(F)(F)F: 0.0
COCBCOC(F)(F)F: 50.2